**Calculated conformers (isolated molecules, atoms numbered as in the SMILES, hydrogens last, from a machine-learned potential, ±0.1 kcal/mol)**

N#CCCC[C@@H](Br)B(O)O

conformer: shape | ΔE (kcal/mol)
1: C2-C3-C4-C5 55°; C3-C4-C5-C6 52°; C4-C5-C6-Br7 55°; C5-C6-B8-O9 -133°; C6-B8-O9-H18 2° | 0.00
2: C2-C3-C4-C5 -63°; C3-C4-C5-C6 177°; C4-C5-C6-Br7 63°; C5-C6-B8-O9 55°; C6-B8-O9-H18 180° | 0.17
3: C2-C3-C4-C5 75°; C3-C4-C5-C6 -70°; C4-C5-C6-Br7 179°; C5-C6-B8-O9 98°; C6-B8-O9-H18 6°; hydrogen bond O9-H···N1 2.13 Å | 1.96
4: C2-C3-C4-C5 55°; C3-C4-C5-C6 71°; C4-C5-C6-Br7 170°; C5-C6-B8-O9 -31°; C6-B8-O9-H18 1° | 5.10

O=C(O)C[C@@H](O)Cl

1: O1-C2-O3-H8 0°; O1-C2-C4-C5 33°; C2-C4-C5-O6 -57°; C4-C5-O6-H12 48°; hydrogen bond O6-H···O1 1.95 Å | 0.00
2: O1-C2-O3-H8 3°; O1-C2-C4-C5 -135°; C2-C4-C5-O6 -68°; C4-C5-O6-H12 50° | 2.16
3: O1-C2-O3-H8 0°; O1-C2-C4-C5 30°; C2-C4-C5-O6 71°; C4-C5-O6-H12 -170° | 2.33
4: O1-C2-O3-H8 -1°; O1-C2-C4-C5 -25°; C2-C4-C5-O6 169°; C4-C5-O6-H12 -179° | 2.52
5: O1-C2-O3-H8 -1°; O1-C2-C4-C5 -10°; C2-C4-C5-O6 62°; C4-C5-O6-H12 -63°; hydrogen bond O6-H···O1 2.07 Å | 3.11

CN(C)[C@@H]1C[C@@H](Cc2ccccc2)CO1

1: C1-N2-C4-C5 -177°; C5-C6-C7-C8 -65°; C6-C7-C8-C9 100° | 0.00
2: C1-N2-C4-C5 -176°; C5-C6-C7-C8 180°; C6-C7-C8-C9 77° | 0.07
3: C1-N2-C4-C5 58°; C5-C6-C7-C8 176°; C6-C7-C8-C9 74° | 0.11
4: C1-N2-C4-C5 68°; C5-C6-C7-C8 178°; C6-C7-C8-C9 79° | 0.18
5: C1-N2-C4-C5 67°; C5-C6-C7-C8 -64°; C6-C7-C8-C9 -76° | 0.39

CN(C)[C@@H]1C[C@H](Cc2ccccc2)CO1

1: C1-N2-C4-C5 67°; C5-C6-C7-C8 -178°; C6-C7-C8-C9 100° | 0.00
2: C1-N2-C4-C5 67°; C5-C6-C7-C8 63°; C6-C7-C8-C9 76° | 0.02
3: C1-N2-C4-C5 66°; C5-C6-C7-C8 -59°; C6-C7-C8-C9 90° | 0.19
4: C1-N2-C4-C5 174°; C5-C6-C7-C8 62°; C6-C7-C8-C9 72° | 0.68

CC(C)COC(=O)OCc1ccccc1

1: C1-C2-C4-O5 -178°; C2-C4-O5-C6 83°; C4-O5-C6-O7 2°; O5-C6-O8-C9 -175°; C6-O8-C9-C10 83° | 0.00
2: C1-C2-C4-O5 60°; C2-C4-O5-C6 179°; C4-O5-C6-O7 -1°; O5-C6-O8-C9 176°; C6-O8-C9-C10 -84° | 0.05
3: C1-C2-C4-O5 -61°; C2-C4-O5-C6 -101°; C4-O5-C6-O7 -5°; O5-C6-O8-C9 -173°; C6-O8-C9-C10 81° | 0.25
4: C1-C2-C4-O5 -62°; C2-C4-O5-C6 179°; C4-O5-C6-O7 1°; O5-C6-O8-C9 175°; C6-O8-C9-C10 -81° | 0.31
5: C1-C2-C4-O5 -176°; C2-C4-O5-C6 -179°; C4-O5-C6-O7 0°; O5-C6-O8-C9 180°; C6-O8-C9-C10 -180° | 0.86

O=C(CC(F)(F)F)c1cccc(Br)c1

1: O1-C2-C3-C4 0°; C2-C3-C4-F5 61°; O1-C2-C8-C9 -1° | 0.00
2: O1-C2-C3-C4 94°; C2-C3-C4-F5 -177°; O1-C2-C8-C9 -2° | 0.07
3: O1-C2-C3-C4 92°; C2-C3-C4-F5 63°; O1-C2-C8-C9 -180° | 0.10
4: O1-C2-C3-C4 0°; C2-C3-C4-F5 -180°; O1-C2-C8-C9 180° | 0.11